Calculated positions (Å) and forces (eV/Å, ±0.009), distorted molecules. Atoms in the order of the SMILES, hydrogens last

## CC(=O)/C=C(\O)B(O)O

Energy above the relaxed shape: 1.362 eV

atom x y z Fx Fy Fz
C1 1.731 -0.344 -2.247 2.108 -0.729 -1.222
C2 1.221 0.393 -1.130 -0.985 1.998 4.128
O3 1.708 1.500 -0.752 -0.964 -1.896 -0.889
C4 0.107 -0.231 -0.277 2.707 -3.951 -6.922
C5 -0.466 0.284 0.720 -0.303 3.792 3.409
O6 -0.052 1.466 1.246 1.440 1.038 -1.189
B7 -1.583 -0.279 1.513 -4.175 -2.679 3.719
O8 -2.149 -1.558 1.299 4.925 3.128 -4.177
O9 -2.117 0.358 2.660 2.369 2.387 -1.375
H10 2.582 0.195 -2.685 -0.039 -0.240 0.356
H11 2.031 -1.377 -1.984 -0.247 0.600 -0.011
H12 1.036 -0.399 -3.040 -1.154 -0.261 -0.724
H13 -0.295 -1.229 -0.649 0.618 1.400 0.495
H14 0.708 1.793 0.623 -1.298 -0.543 1.149
H15 -2.752 -1.819 1.884 -3.620 -1.224 3.674
H16 -1.644 1.282 2.786 -1.381 -2.821 -0.421

## C=C[C@H](F)N/C=C/C#N

Energy above the relaxed shape: 0.241 eV

atom x y z Fx Fy Fz
C1 0.334 2.527 1.816 -0.008 -0.044 -0.039
C2 0.362 2.007 0.593 0.218 0.238 -0.329
C3 -0.227 0.677 0.244 1.319 1.633 -2.785
F4 -0.812 0.175 1.270 -2.180 -1.925 3.928
N5 0.776 -0.193 -0.246 0.463 -0.237 -0.416
C6 0.481 -1.399 -0.831 0.098 0.154 0.077
C7 -0.753 -1.887 -1.051 -0.061 -0.051 -0.020
C8 -0.914 -3.110 -1.759 -0.023 -0.054 -0.035
N9 -1.059 -4.108 -2.334 0.011 0.070 0.042
H10 0.782 3.488 2.016 -0.008 -0.001 0.013
H11 -0.139 2.004 2.634 -0.005 0.004 0.023
H12 0.827 2.532 -0.232 0.023 0.046 0.028
H13 -1.003 0.774 -0.517 0.141 0.194 -0.425
H14 1.692 -0.090 0.153 0.020 -0.006 -0.044
H15 1.347 -1.959 -1.155 -0.010 -0.016 0.006
H16 -1.645 -1.397 -0.693 0.003 -0.006 -0.024

## OCCC1=CCC[C@H]1Cc1ccccc1

Energy above the relaxed shape: 2.037 eV

atom x y z Fx Fy Fz
O1 -0.890 0.310 -4.029 1.378 -0.074 1.189
C2 0.389 0.632 -3.382 -1.391 0.962 0.755
C3 1.110 -0.542 -2.768 -1.684 -0.851 -0.847
C4 0.251 -1.140 -1.726 -3.021 -3.839 1.454
C5 -0.518 -2.352 -1.764 4.189 5.083 -0.589
C6 -1.336 -2.637 -0.640 -2.405 3.342 0.714
C7 -0.916 -1.592 0.388 4.875 -0.324 -2.514
C8 -0.130 -0.462 -0.445 -0.549 -0.342 0.823
C9 1.025 0.198 0.321 -0.845 -0.330 -0.623
C10 0.514 0.872 1.541 0.597 0.445 1.186
C11 -0.176 2.080 1.445 0.450 -0.153 5.121
C12 -0.519 2.760 2.702 -0.253 -1.785 -1.885
C13 -0.251 2.119 3.917 -2.024 4.691 1.490
C14 0.473 0.988 3.981 -0.194 -0.651 0.878
C15 0.828 0.382 2.839 1.933 -3.140 -2.785
H16 -1.345 -0.290 -3.415 0.172 0.223 -0.258
H17 0.279 1.420 -2.599 -0.456 -0.469 -0.363
H18 0.983 1.100 -4.115 0.628 0.308 -1.167
H19 1.249 -1.245 -3.581 0.379 -0.374 0.018
H20 2.033 -0.256 -2.342 1.129 0.483 0.234
H21 -0.367 -2.886 -2.604 -0.054 -2.328 -2.577
H22 -1.290 -3.573 -0.256 0.108 -2.963 0.914
H23 -2.389 -2.400 -0.897 0.185 -0.495 0.025
H24 -0.138 -1.999 1.034 0.272 -0.443 -0.070
H25 -1.558 -1.245 1.061 -3.306 1.613 2.186
H26 -0.842 0.318 -0.671 -0.367 0.559 -0.135
H27 1.474 0.946 -0.308 0.180 0.449 -0.452
H28 1.798 -0.538 0.469 0.245 -0.350 0.599
H29 -0.310 2.613 0.593 -0.527 1.059 -2.641
H30 -1.137 3.655 2.631 0.427 -0.116 0.242
H31 -0.589 2.723 4.878 0.770 -1.611 -1.935
H32 0.656 0.546 4.919 0.451 -0.453 0.903
H33 1.466 -0.598 2.856 -1.292 1.873 0.107

## O=C1CCC[C@H]1CF

Energy above the relaxed shape: 4.516 eV

atom x y z Fx Fy Fz
O1 0.774 2.012 -0.848 1.860 13.122 -2.852
C2 0.631 0.965 -0.598 -3.364 -13.039 2.571
C3 1.602 -0.207 -0.734 -9.600 1.127 -1.209
C4 0.745 -1.321 -0.576 -2.639 -7.003 -3.012
C5 -0.465 -1.022 0.357 3.356 -1.360 0.061
C6 -0.763 0.279 -0.132 -1.961 5.311 1.404
C7 -1.423 1.242 0.964 2.609 -7.219 1.281
F8 -0.568 1.360 2.088 1.410 -1.086 0.868
H9 2.079 -0.084 -1.520 4.283 0.721 -7.372
H10 2.151 -0.135 -0.026 7.122 0.810 8.857
H11 0.260 -1.818 -1.643 1.153 1.996 2.358
H12 1.287 -2.247 -0.318 -0.109 0.400 0.536
H13 -0.027 -1.063 1.365 -0.706 0.276 -0.013
H14 -1.241 -1.705 0.208 -0.950 -1.205 0.115
H15 -1.499 0.279 -0.954 0.538 -0.057 -0.060
H16 -1.366 2.163 0.816 -1.059 7.778 -3.164
H17 -2.260 0.880 1.475 -1.944 -0.569 -0.370

## CO[C@H](C[S@@](C)=O)OC(C)=O

Energy above the relaxed shape: 4.072 eV

atom x y z Fx Fy Fz
C1 2.644 -1.123 0.670 4.664 3.627 -4.105
O2 1.962 -0.925 -0.609 0.837 -1.328 -0.131
C3 0.715 -0.522 -0.410 -3.792 -2.013 3.134
C4 -0.257 -0.697 -1.647 9.906 0.305 0.316
S5 -1.747 -0.154 -1.694 -7.760 0.085 1.904
C6 -2.271 -1.316 -0.290 -6.147 -1.113 -4.517
O7 -2.085 1.193 -1.122 1.401 -0.438 -0.434
O8 0.721 0.867 -0.041 1.722 -2.071 -3.760
C9 -0.091 1.219 0.858 -0.049 0.714 6.159
C10 -0.064 2.680 0.953 -2.618 3.023 2.869
O11 -0.509 0.491 1.757 -0.709 0.246 -1.326
H12 3.695 -1.497 0.266 -2.202 0.328 1.373
H13 2.857 -0.029 0.946 -0.376 -1.826 0.648
H14 2.200 -1.717 1.385 -1.289 -1.246 1.195
H15 0.257 -1.206 0.559 0.886 2.215 -2.543
H16 -0.077 -1.718 -1.927 -0.940 -0.678 -0.263
H17 0.344 -0.152 -2.406 -0.351 -0.049 -0.096
H18 -2.012 -1.009 0.656 1.190 0.439 1.963
H19 -2.297 -2.410 -0.641 0.926 1.544 0.887
H20 -3.548 -1.151 -0.350 3.439 -0.144 0.353
H21 -0.902 2.929 0.297 0.348 0.741 -0.309
H22 0.870 3.169 0.695 -0.105 -0.312 -0.420
H23 -0.419 3.195 2.052 1.018 -2.051 -2.896

## OB(O)/C=C/C=N\c1ccncc1

Energy above the relaxed shape: 9.727 eV

atom x y z Fx Fy Fz
O1 -0.806 0.578 -3.604 -1.162 -1.742 7.413
B2 0.536 0.653 -3.291 0.935 0.890 -3.007
O3 1.266 1.011 -4.398 -3.702 0.122 -4.021
C4 1.448 0.533 -2.051 3.095 -0.603 1.114
C5 0.994 0.392 -0.772 -2.149 -1.139 -3.455
C6 1.897 0.293 0.260 -1.607 -1.178 4.662
N7 1.637 -0.016 1.505 -1.042 0.045 -0.867
C8 0.255 -0.287 1.779 0.840 12.435 2.726
C9 -0.698 0.795 2.311 -2.712 -15.096 -3.250
C10 -2.099 0.183 2.586 5.426 12.991 0.890
N11 -2.629 -0.860 2.645 -0.649 -12.384 -2.029
C12 -1.531 -2.081 2.029 0.345 8.781 1.349
C13 -0.226 -1.420 1.668 -6.291 -15.043 -0.240
H14 -1.141 0.308 -2.452 0.568 1.131 -5.257
H15 0.398 1.067 -5.266 4.129 -0.163 3.815
H16 2.789 0.483 -2.197 -4.409 0.600 0.267
H17 -0.071 0.012 -0.648 1.230 1.202 0.212
H18 2.885 0.384 0.113 3.411 0.729 -1.071
H19 -0.320 1.613 2.429 3.112 9.564 1.627
H20 -2.701 1.055 2.954 -0.051 -0.574 -0.228
H21 -2.004 -3.004 2.135 0.146 -1.488 -0.302
H22 0.371 -2.314 1.410 0.538 0.922 -0.345

## NC[C@H]1O[C@@H]1N

Energy above the relaxed shape: 0.612 eV

atom x y z Fx Fy Fz
N1 -1.695 0.422 0.827 -1.549 -1.009 1.914
C2 -0.331 0.284 1.419 -2.597 -0.397 1.752
C3 0.507 -0.201 0.373 2.528 -0.994 -2.542
O4 0.046 -1.260 -0.551 0.000 -0.926 1.427
C5 0.366 -0.010 -1.067 -1.462 1.458 -1.409
N6 1.478 0.110 -1.968 -2.679 1.703 -0.252
H7 -2.320 0.732 1.623 0.808 -0.362 -1.377
H8 -2.075 -0.538 0.584 0.836 1.458 0.333
H9 -0.050 1.298 1.706 0.304 -0.180 0.147
H10 -0.278 -0.416 2.354 -0.078 1.188 -1.517
H11 1.548 -0.338 0.600 0.353 -0.272 0.519
H12 -0.587 0.486 -1.420 1.533 -0.184 0.235
H13 1.177 -0.161 -2.890 0.039 0.023 -0.117
H14 2.237 -0.424 -1.722 1.960 -1.510 0.886

## O=[N+]([O-])c1ccc([C@H]2C[C@@H]2/C=C/CCl)cc1

Energy above the relaxed shape: 1.436 eV

atom x y z Fx Fy Fz
O1 -0.570 1.189 5.536 0.047 -0.024 -0.070
N2 0.475 0.874 4.985 -0.582 0.068 0.043
O3 1.581 0.944 5.501 -0.035 -0.060 -0.182
C4 0.395 0.375 3.610 4.979 -0.236 0.920
C5 1.559 0.001 2.962 0.933 -0.024 0.223
C6 1.470 -0.471 1.659 0.042 -0.006 0.033
C7 0.238 -0.571 1.008 0.146 -0.352 -0.936
C8 0.192 -1.071 -0.383 0.156 -0.016 -0.007
C9 -1.009 -1.799 -0.916 0.004 -0.002 -0.004
C10 -0.729 -0.405 -1.397 -0.007 0.002 0.032
C11 -0.227 -0.182 -2.759 0.001 0.019 -0.035
C12 -0.468 0.917 -3.477 -0.006 0.000 0.023
C13 0.058 1.115 -4.851 0.017 -0.013 -0.015
Cl14 1.227 2.483 -4.892 -0.005 -0.006 -0.004
C15 -0.916 -0.178 1.695 0.944 -1.966 -4.974
C16 -0.670 0.234 2.888 -9.722 3.543 6.414
H17 2.506 0.081 3.471 0.118 -0.044 -0.070
H18 2.370 -0.767 1.139 -0.003 0.001 0.002
H19 1.150 -1.385 -0.776 -0.009 -0.009 -0.031
H20 -0.830 -2.610 -1.607 -0.004 0.007 0.008
H21 -1.841 -1.945 -0.244 -0.015 -0.009 0.001
H22 -1.356 0.381 -0.996 -0.001 0.005 -0.004
H23 0.382 -0.973 -3.188 -0.002 0.000 0.007
H24 -1.060 1.723 -3.059 0.002 -0.005 -0.002
H25 -0.723 1.381 -5.558 -0.008 0.003 0.002
H26 0.588 0.238 -5.209 0.001 0.008 0.009
H27 -1.884 -0.241 1.217 -0.007 0.131 0.356
H28 -1.728 0.602 3.535 3.019 -1.015 -1.739